**Computed conformers of N#Cc1ccoc1CO (gas phase, atoms numbered as in the SMILES, hydrogens last, ±0.1 kcal/mol)**

conformer: shape | ΔE (kcal/mol)
1: O6-C7-C8-O9 -74°; C7-C8-O9-H14 -66° | 0.00
2: O6-C7-C8-O9 65°; C7-C8-O9-H14 -63° | 0.17